# Reaction enthalpies from bond strengths, calculated (isolated molecules, 298.15 K, bond dissociation enthalpies in kcal/mol, ±0.6 kcal/mol)

CC(=O)COC(=O)C[Si](C)(C)C + chlorine, ClCl -> hydrogen chloride, Cl + CC(=O)C(Cl)OC(=O)C[Si](C)(C)C
Broken: H-C in CC(=O)COC(=O)C[Si](C)(C)C 90.5, Cl-Cl in chlorine, ClCl 57.8
Formed: H-Cl in hydrogen chloride, Cl 103.0, C-Cl in CC(=O)C(Cl)OC(=O)C[Si](C)(C)C 72.2
ΔH = 148.3 - 175.2 = -26.9 kcal/mol